**Conformers, computed (gas phase, atoms numbered as in the SMILES, hydrogens last, ±0.1 kcal/mol)**

CS(=O)(=O)c1nc([N+](=O)[O-])cs1:

conformer	shape	energy above the lowest (kcal/mol)
1	C1-S2-C5-N6 -51°; N6-C7-N8-O9 -179°	0.00
2	C1-S2-C5-N6 0°; N6-C7-N8-O9 0°	0.75

CCCNC(=O)[C@H](N)Cl:

conformer	shape	energy above the lowest (kcal/mol)
1	C1-C2-C3-N4 62°; C2-C3-N4-C5 76°; C3-N4-C5-O6 10°; N4-C5-C7-N8 -157°; C5-C7-N8-H19 -168°	0.00
2	C1-C2-C3-N4 63°; C2-C3-N4-C5 -104°; C3-N4-C5-O6 6°; N4-C5-C7-N8 -154°; C5-C7-N8-H19 -167°	0.68

CO/C(CSC)=N/CC(C)=O:

conformer	shape	energy above the lowest (kcal/mol)
1	C1-O2-C3-C4 179°; O2-C3-C4-S5 -103°; C3-C4-S5-C6 60°; C3-N7-C8-C9 78°; N7-C8-C9-C10 160°	0.00
2	C1-O2-C3-C4 179°; O2-C3-C4-S5 -107°; C3-C4-S5-C6 62°; C3-N7-C8-C9 -106°; N7-C8-C9-C10 -6°	0.55
3	C1-O2-C3-C4 179°; O2-C3-C4-S5 -102°; C3-C4-S5-C6 62°; C3-N7-C8-C9 178°; N7-C8-C9-C10 26°	0.71
4	C1-O2-C3-C4 179°; O2-C3-C4-S5 -103°; C3-C4-S5-C6 61°; C3-N7-C8-C9 167°; N7-C8-C9-C10 26°	0.73

CO/C(CSC)=N\CC(C)=O:

conformer	shape	energy above the lowest (kcal/mol)
1	C1-O2-C3-C4 -8°; O2-C3-C4-S5 -74°; C3-C4-S5-C6 -63°; C3-N7-C8-C9 75°; N7-C8-C9-C10 180°	0.00
2	C1-O2-C3-C4 30°; O2-C3-C4-S5 64°; C3-C4-S5-C6 60°; C3-N7-C8-C9 71°; N7-C8-C9-C10 167°	0.65
3	C1-O2-C3-C4 8°; O2-C3-C4-S5 75°; C3-C4-S5-C6 67°; C3-N7-C8-C9 -178°; N7-C8-C9-C10 -25°	1.00
4	C1-O2-C3-C4 -8°; O2-C3-C4-S5 -76°; C3-C4-S5-C6 -66°; C3-N7-C8-C9 179°; N7-C8-C9-C10 -28°	1.01

C#CCC=C=CCS(C)(=O)=O:

conformer	shape	energy above the lowest (kcal/mol)
1	C2-C3-C4-C5 -115°; C5-C6-C7-S8 -109°; C6-C7-S8-C9 65°	0.00
2	C2-C3-C4-C5 -125°; C5-C6-C7-S8 -117°; C6-C7-S8-C9 65°	0.33
3	C2-C3-C4-C5 -118°; C5-C6-C7-S8 82°; C6-C7-S8-C9 60°	0.92
4	C2-C3-C4-C5 -124°; C5-C6-C7-S8 98°; C6-C7-S8-C9 176°	1.29

O=S(=O)(N[C@H]1C[C@H]2CCSCC[C@@]2(/C=N/O)S1)c1ccnnc1:

conformer	shape	energy above the lowest (kcal/mol)
1	O1-S2-N4-C5 -48°; S2-N4-C5-C6 154°; C12-C13-C14-N15 1°; C14-N15-O16-H38 -179°; O1-S2-C18-C19 -161°	0.00
2	O1-S2-N4-C5 -48°; S2-N4-C5-C6 152°; C12-C13-C14-N15 -127°; C14-N15-O16-H38 179°; O1-S2-C18-C19 -157°	1.40
3	O1-S2-N4-C5 -180°; S2-N4-C5-C6 89°; C12-C13-C14-N15 15°; C14-N15-O16-H38 180°; O1-S2-C18-C19 -27°	1.66
4	O1-S2-N4-C5 169°; S2-N4-C5-C6 94°; C12-C13-C14-N15 -123°; C14-N15-O16-H38 -180°; O1-S2-C18-C19 22°	1.90
5	O1-S2-N4-C5 10°; S2-N4-C5-C6 79°; C12-C13-C14-N15 17°; C14-N15-O16-H38 180°; O1-S2-C18-C19 168°	1.94